Relaxed molecules, calculated positions (Å). Atoms in the order of the SMILES, hydrogens last

C/C(=C/c1ccc(Cl)cc1)[Si](C)(C)C

C1: at (1.046, 2.141, -1.996)
C2: at (0.682, 1.081, -0.982)
C3: at (1.661, 0.565, -0.220)
C4: at (1.504, -0.523, 0.769)
C5: at (1.802, -0.313, 2.118)
C6: at (1.631, -1.322, 3.056)
C7: at (1.177, -2.567, 2.636)
Cl8: at (0.962, -3.831, 3.799)
C9: at (0.905, -2.815, 1.298)
C10: at (1.074, -1.791, 0.374)
Si11: at (-1.154, 0.663, -0.835)
C12: at (-1.617, -0.723, -2.004)
C13: at (-2.091, 2.199, -1.355)
C14: at (-1.670, 0.250, 0.912)
H15: at (2.121, 2.318, -2.014)
H16: at (0.737, 1.840, -2.999)
H17: at (0.543, 3.085, -1.785)
H18: at (2.670, 0.961, -0.323)
H19: at (2.148, 0.659, 2.441)
H20: at (1.843, -1.152, 4.101)
H21: at (0.572, -3.794, 0.989)
H22: at (0.876, -1.977, -0.672)
H23: at (-1.195, -1.677, -1.691)
H24: at (-1.269, -0.517, -3.017)
H25: at (-2.703, -0.836, -2.043)
H26: at (-1.840, 3.051, -0.722)
H27: at (-1.883, 2.477, -2.390)
H28: at (-3.165, 2.026, -1.268)
H29: at (-2.761, 0.235, 0.969)
H30: at (-1.311, 1.006, 1.611)
H31: at (-1.301, -0.718, 1.249)

Bonds of each atom but hydrogen, with their lengths:
C1: C2 1.511, H15 1.090, H16 1.092, H17 1.090
C2: C1 1.511, C3 1.344, Si11 1.889
C3: C2 1.344, C4 1.479, H18 1.089
C4: C3 1.479, C5 1.397, C10 1.396
C5: C4 1.397, C6 1.388, H19 1.081
C6: C5 1.388, C7 1.390, H20 1.080
C7: C6 1.390, Cl8 1.731, C9 1.388
Cl8: C7 1.731
C9: C7 1.388, C10 1.390, H21 1.079
C10: C4 1.396, C9 1.390, H22 1.081
Si11: C2 1.889, C12 1.871, C13 1.873, C14 1.868
C12: Si11 1.871, H23 1.089, H24 1.091, H25 1.093
C13: Si11 1.873, H26 1.091, H27 1.092, H28 1.091
C14: Si11 1.868, H29 1.093, H30 1.090, H31 1.089

Angles: C1–C2–C3 118°, C1–C2–Si11 116°, C3–C2–Si11 125°, C2–C3–C4 126°, C3–C4–C5 121°, C3–C4–C10 121°, C5–C4–C10 118°, C4–C5–C6 121°, C5–C6–C7 119°, C6–C7–Cl8 119°, C6–C7–C9 121°, Cl8–C7–C9 120°, C7–C9–C10 119°, C4–C10–C9 121°, C2–Si11–C12 111°, C2–Si11–C13 106°, C2–Si11–C14 113°, C12–Si11–C13 108°, C12–Si11–C14 111°, C13–Si11–C14 108°

C2=C3 Z: Si11 and C4 on the same side

N=C(Cc1ccc(Cl)cc1)c1cccs1

N1: at (1.652, -0.458, -0.732)
C2: at (0.903, 0.515, -0.389)
C3: at (-0.483, 0.395, 0.228)
C4: at (-0.940, -1.021, 0.412)
C5: at (-0.588, -1.738, 1.556)
C6: at (-0.982, -3.059, 1.725)
C7: at (-1.736, -3.670, 0.731)
Cl8: at (-2.240, -5.313, 0.935)
C9: at (-2.094, -2.984, -0.420)
C10: at (-1.690, -1.662, -0.571)
C11: at (1.393, 1.880, -0.597)
C12: at (0.768, 3.071, -0.320)
C13: at (1.557, 4.198, -0.663)
C14: at (2.764, 3.833, -1.193)
S15: at (2.951, 2.137, -1.279)
H16: at (1.200, -1.350, -0.539)
H17: at (-1.185, 0.937, -0.409)
H18: at (-0.470, 0.916, 1.189)
H19: at (-0.001, -1.257, 2.327)
H20: at (-0.712, -3.612, 2.612)
H21: at (-2.679, -3.476, -1.182)
H22: at (-1.966, -1.123, -1.469)
H23: at (-0.220, 3.138, 0.112)
H24: at (1.247, 5.222, -0.527)
H25: at (3.553, 4.481, -1.539)

Bonds of each atom but hydrogen, with their lengths:
N1: C2 1.275, H16 1.018
C2: N1 1.275, C3 1.522, C11 1.465
C3: C2 1.522, C4 1.499, H17 1.092, H18 1.093
C4: C3 1.499, C5 1.395, C10 1.393
C5: C4 1.395, C6 1.389, H19 1.082
C6: C5 1.389, C7 1.389, H20 1.080
C7: C6 1.389, Cl8 1.731, C9 1.387
Cl8: C7 1.731
C9: C7 1.387, C10 1.391, H21 1.079
C10: C4 1.393, C9 1.391, H22 1.083
C11: C2 1.465, C12 1.373, S15 1.720
C12: C11 1.373, C13 1.418, H23 1.080
C13: C12 1.418, C14 1.368, H24 1.079
C14: C13 1.368, S15 1.708, H25 1.078
S15: C11 1.720, C14 1.708

Angles: N1–C2–C3 126°, N1–C2–C11 118°, C3–C2–C11 116°, C2–C3–C4 114°, C3–C4–C5 121°, C3–C4–C10 121°, C5–C4–C10 119°, C4–C5–C6 121°, C5–C6–C7 119°, C6–C7–Cl8 119°, C6–C7–C9 121°, Cl8–C7–C9 119°, C7–C9–C10 119°, C4–C10–C9 121°, C2–C11–C12 129°, C2–C11–S15 120°, C12–C11–S15 111°, C11–C12–C13 113°, C12–C13–C14 112°, C13–C14–S15 112°, C11–S15–C14 92°

CC/C=C/SC

C1: at (0.192, 2.332, -1.291)
C2: at (0.092, 1.848, 0.154)
C3: at (-0.663, 0.561, 0.259)
C4: at (-0.154, -0.564, 0.766)
S5: at (-1.104, -2.018, 1.001)
C6: at (0.110, -3.254, 0.503)
H7: at (0.709, 3.289, -1.352)
H8: at (0.735, 1.611, -1.900)
H9: at (-0.799, 2.457, -1.726)
H10: at (1.089, 1.721, 0.579)
H11: at (-0.412, 2.611, 0.753)
H12: at (-1.684, 0.554, -0.112)
H13: at (0.868, -0.596, 1.132)
H14: at (-0.346, -4.227, 0.668)
H15: at (0.362, -3.148, -0.548)
H16: at (1.007, -3.177, 1.113)

Bonds of each atom but hydrogen, with their lengths:
C1: C2 1.527, H7 1.089, H8 1.089, H9 1.089
C2: C1 1.527, C3 1.496, H10 1.091, H11 1.093
C3: C2 1.496, C4 1.335, H12 1.086
C4: C3 1.335, S5 1.753, H13 1.086
S5: C4 1.753, C6 1.803
C6: S5 1.803, H14 1.087, H15 1.086, H16 1.087

Angles: C1–C2–C3 112°, C2–C3–C4 124°, C3–C4–S5 123°, C4–S5–C6 100°

C3=C4 E: C2 and S5 on opposite sides

CP(C)COCOCCO

C1: at (1.921, -2.990, 0.426)
P2: at (0.528, -2.648, -0.719)
C3: at (1.326, -1.409, -1.815)
C4: at (-0.458, -1.506, 0.334)
O5: at (0.340, -0.469, 0.895)
C6: at (-0.412, 0.460, 1.618)
O7: at (-1.264, 1.223, 0.814)
C8: at (-0.566, 2.044, -0.115)
C9: at (-1.579, 2.993, -0.701)
O10: at (-2.157, 3.814, 0.293)
H11: at (2.339, -2.074, 0.839)
H12: at (1.574, -3.628, 1.239)
H13: at (2.697, -3.532, -0.115)
H14: at (1.799, -0.612, -1.243)
H15: at (2.075, -1.908, -2.429)
H16: at (0.578, -0.982, -2.483)
H17: at (-0.927, -2.089, 1.135)
H18: at (-1.258, -1.083, -0.280)
H19: at (-1.060, -0.038, 2.343)
H20: at (0.319, 1.099, 2.120)
H21: at (-0.106, 1.435, -0.897)
H22: at (0.219, 2.601, 0.407)
H23: at (-2.347, 2.421, -1.230)
H24: at (-1.089, 3.653, -1.414)
H25: at (-2.484, 3.225, 0.977)

Bonds of each atom but hydrogen, with their lengths:
C1: P2 1.835, H11 1.088, H12 1.090, H13 1.090
P2: C1 1.835, C3 1.837, C4 1.840
C3: P2 1.837, H14 1.089, H15 1.089, H16 1.090
C4: P2 1.840, O5 1.424, H17 1.096, H18 1.094
O5: C4 1.424, C6 1.397
C6: O5 1.397, O7 1.398, H19 1.092, H20 1.093
O7: C6 1.398, C8 1.423
C8: O7 1.423, C9 1.507, H21 1.093, H22 1.095
C9: C8 1.507, O10 1.413, H23 1.094, H24 1.088
O10: C9 1.413, H25 0.960

Angles: C1–P2–C3 100°, C1–P2–C4 100°, C3–P2–C4 99°, P2–C4–O5 112°, C4–O5–C6 113°, O5–C6–O7 113°, C6–O7–C8 113°, O7–C8–C9 107°, C8–C9–O10 112°

COC(=O)c1ccc(B(O)O)s1

C1: at (-0.855, 3.246, -2.385)
O2: at (-0.698, 2.195, -1.426)
C3: at (0.239, 1.289, -1.746)
O4: at (0.913, 1.342, -2.745)
C5: at (0.345, 0.231, -0.731)
C6: at (1.238, -0.813, -0.773)
C7: at (1.105, -1.665, 0.342)
C8: at (0.117, -1.265, 1.219)
B9: at (-0.304, -1.956, 2.541)
O10: at (-1.312, -1.386, 3.264)
O11: at (0.368, -3.091, 2.892)
S12: at (-0.645, 0.165, 0.662)
H13: at (-1.605, 3.908, -1.970)
H14: at (-1.184, 2.840, -3.338)
H15: at (0.086, 3.770, -2.529)
H16: at (1.945, -0.935, -1.580)
H17: at (1.706, -2.545, 0.513)
H18: at (-1.546, -1.833, 4.077)
H19: at (0.087, -3.499, 3.711)

Bonds of each atom but hydrogen, with their lengths:
C1: O2 1.431, H13 1.083, H14 1.087, H15 1.087
O2: C1 1.431, C3 1.342
C3: O2 1.342, O4 1.206, C5 1.470
O4: C3 1.206
C5: C3 1.470, C6 1.374, S12 1.710
C6: C5 1.374, C7 1.410, H16 1.080
C7: C6 1.410, C8 1.380, H17 1.079
C8: C7 1.380, B9 1.550, S12 1.713
B9: C8 1.550, O10 1.365, O11 1.365
O10: B9 1.365, H18 0.957
O11: B9 1.365, H19 0.957
S12: C5 1.710, C8 1.713

Angles: C1–O2–C3 114°, O2–C3–O4 124°, O2–C3–C5 112°, O4–C3–C5 124°, C3–C5–C6 125°, C3–C5–S12 123°, C6–C5–S12 112°, C5–C6–C7 112°, C6–C7–C8 113°, C7–C8–B9 127°, C7–C8–S12 111°, B9–C8–S12 122°, C8–B9–O10 118°, C8–B9–O11 117°, O10–B9–O11 125°, C5–S12–C8 92°

C=CC(=O)CC=O

C1: at (-1.199, 0.269, 1.415)
C2: at (0.113, 0.034, 1.513)
C3: at (0.964, -0.391, 0.384)
O4: at (2.171, -0.460, 0.510)
C5: at (0.313, -0.687, -0.960)
C6: at (0.093, 0.605, -1.711)
O7: at (-0.996, 1.041, -1.989)
H8: at (-1.764, 0.610, 2.270)
H9: at (-1.736, 0.150, 0.484)
H10: at (0.645, 0.181, 2.443)
H11: at (-0.638, -1.202, -0.855)
H12: at (1.021, -1.298, -1.518)
H13: at (1.011, 1.150, -1.988)

Bonds of each atom but hydrogen, with their lengths:
C1: C2 1.336, H8 1.080, H9 1.081
C2: C1 1.336, C3 1.476, H10 1.081
C3: C2 1.476, O4 1.216, C5 1.522
O4: C3 1.216
C5: C3 1.522, C6 1.511, H11 1.087, H12 1.089
C6: C5 1.511, O7 1.206, H13 1.103
O7: C6 1.206

Angles: C1–C2–C3 124°, C2–C3–O4 121°, C2–C3–C5 119°, O4–C3–C5 120°, C3–C5–C6 110°, C5–C6–O7 124°

CS(=O)(=O)CBCl

C1: at (1.521, -1.162, -0.623)
S2: at (0.598, 0.341, -0.534)
O3: at (1.409, 1.318, 0.132)
O4: at (0.066, 0.612, -1.837)
C5: at (-0.760, -0.043, 0.531)
B6: at (-1.690, 1.209, 0.726)
Cl7: at (-3.069, 1.034, 1.771)
H8: at (0.901, -1.940, -1.058)
H9: at (1.867, -1.432, 0.371)
H10: at (2.369, -0.949, -1.271)
H11: at (-0.368, -0.375, 1.495)
H12: at (-1.328, -0.864, 0.089)
H13: at (-1.512, 2.254, 0.207)

Bonds of each atom but hydrogen, with their lengths:
C1: S2 1.766, H8 1.086, H9 1.087, H10 1.088
S2: C1 1.766, O3 1.434, O4 1.433, C5 1.768
O3: S2 1.434
O4: S2 1.433
C5: S2 1.768, B6 1.572, H11 1.092, H12 1.092
B6: C5 1.572, Cl7 1.739, H13 1.180
Cl7: B6 1.739

Angles: C1–S2–O3 108°, C1–S2–O4 108°, C1–S2–C5 104°, O3–S2–O4 120°, O3–S2–C5 108°, O4–S2–C5 108°, S2–C5–B6 111°, C5–B6–Cl7 118°

O=[N+]([O-])c1ccc(/C=C\CCF)cc1

O1: at (-3.124, 2.919, 2.648)
N2: at (-2.738, 2.779, 1.496)
O3: at (-2.984, 3.551, 0.581)
C4: at (-1.917, 1.602, 1.191)
C5: at (-1.478, 1.411, -0.109)
C6: at (-0.703, 0.295, -0.393)
C7: at (-0.366, -0.617, 0.613)
C8: at (0.445, -1.818, 0.345)
C9: at (1.565, -1.892, -0.381)
C10: at (2.293, -0.769, -1.053)
C11: at (2.294, -0.887, -2.562)
F12: at (1.003, -0.738, -3.054)
C13: at (-0.850, -0.401, 1.908)
C14: at (-1.620, 0.710, 2.210)
H15: at (-1.751, 2.119, -0.875)
H16: at (-0.379, 0.113, -1.407)
H17: at (0.096, -2.727, 0.824)
H18: at (2.031, -2.868, -0.473)
H19: at (3.340, -0.791, -0.736)
H20: at (1.888, 0.199, -0.765)
H21: at (2.653, -1.864, -2.886)
H22: at (2.905, -0.109, -3.015)
H23: at (-0.611, -1.111, 2.688)
H24: at (-1.991, 0.894, 3.206)

Bonds of each atom but hydrogen, with their lengths:
O1: N2 1.223
N2: O1 1.223, O3 1.222, C4 1.467
O3: N2 1.222
C4: N2 1.467, C5 1.385, C14 1.386
C5: C4 1.385, C6 1.388, H15 1.078
C6: C5 1.388, C7 1.399, H16 1.080
C7: C6 1.399, C8 1.474, C13 1.399
C8: C7 1.474, C9 1.337, H17 1.085
C9: C8 1.337, C10 1.498, H18 1.085
C10: C9 1.498, C11 1.514, H19 1.094, H20 1.088
C11: C10 1.514, F12 1.390, H21 1.090, H22 1.088
F12: C11 1.390
C13: C7 1.399, C14 1.385, H23 1.081
C14: C4 1.386, C13 1.385, H24 1.079

Angles: O1–N2–O3 125°, O1–N2–C4 118°, O3–N2–C4 118°, N2–C4–C5 119°, N2–C4–C14 119°, C5–C4–C14 122°, C4–C5–C6 119°, C5–C6–C7 121°, C6–C7–C8 122°, C6–C7–C13 119°, C8–C7–C13 119°, C7–C8–C9 127°, C8–C9–C10 128°, C9–C10–C11 113°, C10–C11–F12 110°, C7–C13–C14 121°, C4–C14–C13 118°

C8=C9 Z: C7 and C10 on the same side